## Computed conformers (isolated molecules, atoms numbered as in the SMILES, hydrogens last, ±0.4 kJ/mol)

### O=CNCN(c1nnn[nH]1)c1onc(C(F)(F)C=O)c1O

conformer: shape, ΔE (kJ/mol)
1: O1-C2-N3-C4 1°; C2-N3-C4-N5 -95°; N3-C4-N5-C6 88°; C4-N5-C6-N7 169°; C4-N5-C11-O12 22°; hydrogen bond N10-H···O1 1.83 Å; hydrogen bond O21-H···N7 1.80 Å, 0.00
2: O1-C2-N3-C4 -5°; C2-N3-C4-N5 -84°; N3-C4-N5-C6 -64°; C4-N5-C6-N7 3°; C4-N5-C11-O12 161°; hydrogen bond O21-H···O1 1.70 Å, 3.46
3: O1-C2-N3-C4 -2°; C2-N3-C4-N5 95°; N3-C4-N5-C6 -89°; C4-N5-C6-N7 -168°; C4-N5-C11-O12 -24°; hydrogen bond N10-H···O1 1.83 Å; hydrogen bond O21-H···N7 1.81 Å, 5.46

### CC/C=N/CO

1: C1-C2-C3-N4 120°; C3-N4-C5-O6 125°; N4-C5-O6-H15 47°, 0.00
2: C1-C2-C3-N4 1°; C3-N4-C5-O6 0°; N4-C5-O6-H15 -179°, 1.01
3: C1-C2-C3-N4 118°; C3-N4-C5-O6 0°; N4-C5-O6-H15 179°, 2.66
4: C1-C2-C3-N4 1°; C3-N4-C5-O6 178°; N4-C5-O6-H15 0°, 4.65

### CC/C=N\CO

1: C1-C2-C3-N4 114°; C3-N4-C5-O6 -167°; N4-C5-O6-H15 -27°, 0.00
2: C1-C2-C3-N4 111°; C3-N4-C5-O6 -65°; N4-C5-O6-H15 -63°, 4.55
3: C1-C2-C3-N4 107°; C3-N4-C5-O6 78°; N4-C5-O6-H15 57°, 6.07
4: C1-C2-C3-N4 -105°; C3-N4-C5-O6 176°; N4-C5-O6-H15 -180°, 15.28

### C[P@@](CCSc1ccncc1)c1cccnn1

1: C1-P2-C3-C4 -175°; P2-C3-C4-S5 173°; C3-C4-S5-C6 74°; C4-S5-C6-C7 9°; C1-P2-C12-C13 64°, 0.00
2: C1-P2-C3-C4 179°; P2-C3-C4-S5 172°; C3-C4-S5-C6 77°; C4-S5-C6-C7 3°; C1-P2-C12-C13 78°, 0.16
3: C1-P2-C3-C4 164°; P2-C3-C4-S5 50°; C3-C4-S5-C6 -90°; C4-S5-C6-C7 133°; C1-P2-C12-C13 98°, 5.01
4: C1-P2-C3-C4 39°; P2-C3-C4-S5 160°; C3-C4-S5-C6 -71°; C4-S5-C6-C7 125°; C1-P2-C12-C13 168°, 6.60